## Deprotonation enthalpies, computed (gas phase, 298.15 K, ±1.8 kJ/mol)

### O=CC(O)C(O)C1CO1

{"ion_formed": "O=CC(O)C([O-])C1CO1", "atom": "O", "deprotonation_enthalpy_kj_per_mol": 1461}
{"ion_formed": "O=C[C-](O)C(O)C1CO1", "atom": "C", "deprotonation_enthalpy_kj_per_mol": 1467}
{"ion_formed": "O=CC([O-])C(O)C1CO1", "atom": "O", "deprotonation_enthalpy_kj_per_mol": 1480}

### CP(C)C=CCS

{"ion_formed": "CP(C)C=CC[S-]", "atom": "S", "deprotonation_enthalpy_kj_per_mol": 1459}

### C#CCCOCP(C)C

{"ion_formed": "[C-]#CCCOCP(C)C", "atom": "C", "deprotonation_enthalpy_kj_per_mol": 1577}

### CS(=O)CP

{"ion_formed": "CS(=O)[CH-]P", "atom": "C", "deprotonation_enthalpy_kj_per_mol": 1512}
{"ion_formed": "[CH2-]S(=O)CP", "atom": "C", "deprotonation_enthalpy_kj_per_mol": 1551}

### O=CCC1CCC1

{"ion_formed": "O=C[CH-]C1CCC1", "atom": "C", "deprotonation_enthalpy_kj_per_mol": 1515}

### Nc1nc(O)ns1

{"ion_formed": "Nc1nc([O-])ns1", "atom": "O", "deprotonation_enthalpy_kj_per_mol": 1432}
{"ion_formed": "[NH-]c1nc(O)ns1", "atom": "N", "deprotonation_enthalpy_kj_per_mol": 1433}